Isomers, computed (isolated molecules, 298.15 K)

C4H7N3 (±0.7 kJ/mol):

isomer                relative enthalpy (kJ/mol)
N#CC[C@@H]1N[C@H]1N   0
N#CC[C@@H]1N[C@@H]1N  6

C6H10F2O4 (±2 kJ/mol):

isomer                           relative enthalpy (kJ/mol)
O=C(O)C[C@@H](O)[C@@H](O)CC(F)F  0
O=C(O)CC[C@@H](O)[C@H](O)C(F)F   4
CO[C@@](O)(CCC(=O)O)C(F)F        25

C14H28N2OSSi (±3 kJ/mol):

isomer                                                      relative enthalpy (kJ/mol)
C[Si](C)(C)[C@@H]1CNCCC[C@@H]2SCC[C@@H](C(N)=O)[C@@H]21     0
C[Si](C)(C)[C@@H]1CO[C@@H](C[C@@H]2C[C@@H]3SCCC[C@H]3N2)N1  72
C[Si](C)(C)[C@@H]1C[C@@H](CN[C@H]2CCCS2)[C@H](/C=N\O)C1     178

C7H9FO2 (±0.8 kJ/mol):

isomer                       relative enthalpy (kJ/mol)
O=C1OC[C@@H](F)[C@H]1C1CC1   0
O=C1OC[C@@H](F)[C@@H]1C1CC1  0